Distorted molecules, computed positions (Å), displacements from the relaxed shape (Å), forces (eV/Å, ±0.009) and work on the way back, half of force times distance (eV). Atoms in the order of the SMILES, hydrogens last

FC(F)c1ccc([C@H]2CO2)cc1

atom x y z dx dy dz Fx Fy Fz work
F1 1.722 -0.655 3.622 0.000 0.000 0.000 -1.119 1.355 1.764 0.000
C2 1.337 -1.380 2.604 -0.196 0.071 0.065 7.906 -3.228 -2.492 0.970
F3 0.829 -2.539 2.957 0.000 0.000 0.000 -2.024 -0.774 1.019 0.000
C4 0.777 -0.727 1.464 0.000 0.000 0.000 -2.075 1.325 -0.395 0.000
C5 0.256 -1.457 0.397 0.000 0.000 0.000 -0.042 -0.133 -0.046 0.000
C6 -0.431 -0.813 -0.619 0.000 0.000 0.000 0.160 -0.017 -0.002 0.000
C7 -0.601 0.571 -0.582 0.000 0.000 0.000 -0.043 0.064 -0.011 0.000
C8 -1.309 1.280 -1.677 0.000 0.000 0.000 0.013 -0.007 0.049 0.000
C9 -0.949 1.060 -3.081 0.000 0.000 0.000 -0.006 0.001 -0.005 0.000
O10 -2.134 0.488 -2.530 0.000 0.000 0.000 -0.011 -0.010 -0.010 0.000
C11 -0.087 1.293 0.490 0.000 0.000 0.000 0.149 0.081 -0.072 0.000
C12 0.609 0.651 1.508 0.000 0.000 0.000 -0.131 0.219 -0.250 0.000
H13 2.512 -1.805 2.218 0.000 0.000 0.000 -2.696 1.147 0.415 0.000
H14 0.372 -2.533 0.376 0.000 0.000 0.000 -0.037 0.006 0.034 0.000
H15 -0.859 -1.376 -1.437 0.000 0.000 0.000 0.010 -0.003 0.002 0.000
H16 -1.739 2.239 -1.411 0.000 0.000 0.000 0.005 0.000 -0.002 0.000
H17 -0.162 0.350 -3.304 0.000 0.000 0.000 0.008 -0.001 -0.004 0.000
H18 -1.112 1.846 -3.807 0.000 0.000 0.000 -0.004 -0.001 0.000 0.000
H19 -0.232 2.365 0.534 0.000 0.000 0.000 0.003 -0.004 -0.011 0.000
H20 1.003 1.215 2.340 0.000 0.000 0.000 -0.068 -0.019 0.017 0.000

Sum of the work: 0.970 eV. Energy above the relaxed shape: 1.123 eV

COCN=[N+]=[N-]

atom x y z dx dy dz Fx Fy Fz work
C1 -0.585 0.455 -1.336 0.007 -0.166 -0.015 1.452 9.263 -0.546 0.760
O2 0.547 0.397 -0.619 -0.085 0.023 0.031 3.709 -0.186 0.566 0.151
C3 0.459 0.403 0.770 -0.048 -0.034 0.036 2.261 2.203 0.158 0.089
N4 -0.274 -0.705 1.213 0.010 -0.036 -0.088 -2.193 2.139 1.331 0.108
N5 0.339 -1.721 1.135 0.074 0.049 -0.031 0.441 -3.885 -0.446 0.072
N6 0.662 -2.803 1.052 -0.008 0.022 -0.043 0.706 -0.135 0.162 0.008
H7 -0.406 0.599 -2.368 -0.027 0.012 0.016 0.368 -0.678 -0.938 0.017
H8 -1.080 1.542 -1.042 -0.101 -0.067 0.016 0.473 -2.221 -0.703 -0.045
H9 -1.193 -0.189 -1.033 0.145 -0.056 0.039 -5.466 -5.767 1.649 0.203
H10 1.553 0.364 1.154 0.036 -0.063 0.017 -1.669 0.055 -0.712 0.038
H11 0.028 1.351 1.181 0.046 0.011 0.132 -0.083 -0.789 -0.521 0.041

Sum of the work: 1.440 eV. Energy above the relaxed shape: 1.415 eV

ClCc1cccs1

atom x y z dx dy dz Fx Fy Fz work
Cl1 2.305 -1.848 0.974 0.000 0.000 0.000 -0.069 0.021 -0.025 0.000
C2 0.596 -1.830 0.408 0.000 0.000 0.000 -0.120 0.196 0.269 0.000
C3 0.167 -0.480 -0.031 0.000 0.000 0.000 3.347 -3.318 -3.659 0.000
C4 -0.521 0.454 0.471 0.077 0.041 -0.198 -5.144 -1.774 12.131 1.435
C5 -0.818 1.624 -0.040 0.000 0.000 0.000 -0.174 3.706 -3.185 0.000
C6 -0.211 1.624 -1.263 0.000 0.000 0.000 0.268 0.610 -1.127 0.000
S7 0.625 0.162 -1.558 0.000 0.000 0.000 0.561 0.130 -1.261 0.000
H8 -0.008 -2.160 1.247 0.000 0.000 0.000 -0.020 0.009 0.021 0.000
H9 0.540 -2.563 -0.389 0.000 0.000 0.000 -0.018 0.058 -0.038 0.000
H10 -0.985 0.204 1.655 0.000 0.000 0.000 1.273 0.674 -3.242 0.000
H11 -1.397 2.451 0.337 0.000 0.000 0.000 0.028 -0.290 0.225 0.000
H12 -0.214 2.403 -2.006 0.000 0.000 0.000 0.071 -0.024 -0.110 0.000

Sum of the work: 1.435 eV. Energy above the relaxed shape: 1.544 eV

OC/C=C/C=N/B(O)O

atom x y z dx dy dz Fx Fy Fz work
O1 2.740 -2.100 -0.996 0.000 0.000 0.000 0.015 0.023 0.001 0.000
C2 2.928 -1.180 0.056 0.000 0.000 0.000 0.017 -0.006 -0.018 0.000
C3 1.722 -0.358 0.382 0.000 0.000 0.000 0.001 -0.024 0.001 0.000
C4 0.559 -0.407 -0.276 0.000 0.000 0.000 -0.007 -0.030 -0.027 0.000
C5 -0.573 0.416 0.124 0.000 0.000 0.000 -0.008 0.039 0.019 0.000
N6 -1.693 0.377 -0.488 0.000 0.000 0.000 -0.034 0.018 -0.020 0.000
B7 -2.778 1.228 -0.011 0.000 0.000 0.000 -0.041 0.096 0.214 0.000
O8 -2.812 1.675 1.277 0.000 0.000 0.000 0.016 -0.028 -0.043 0.000
O9 -3.787 1.572 -0.860 0.000 0.000 0.000 -1.050 3.625 8.096 0.000
H10 2.081 -2.740 -0.721 0.000 0.000 0.000 -0.020 -0.017 0.010 0.000
H11 3.738 -0.522 -0.262 0.000 0.000 0.000 0.001 0.009 0.000 0.000
H12 3.274 -1.682 0.966 0.000 0.000 0.000 -0.007 -0.001 0.004 0.000
H13 1.824 0.312 1.230 0.000 0.000 0.000 -0.001 0.020 0.013 0.000
H14 0.420 -1.050 -1.135 0.000 0.000 0.000 0.002 0.004 0.007 0.000
H15 -0.406 1.073 0.987 0.000 0.000 0.000 0.003 -0.008 -0.015 0.000
H16 -3.588 2.213 1.444 0.000 0.000 0.000 -0.004 -0.004 -0.003 0.000
H17 -3.667 1.220 -1.617 -0.017 0.048 0.103 1.119 -3.714 -8.240 0.523

Sum of the work: 0.523 eV. Energy above the relaxed shape: 0.456 eV